**Computed tautomeric equilibria (gas phase, 298.15 K, ±1.7 kJ/mol)**

{"tautomer_a": "OB(O)C1CC1=C(O)O", "tautomer_b": "O=C(O)C1CC1B(O)O", "delta_h_a_to_b_kj_per_mol": -170.5, "delta_g_a_to_b_kj_per_mol": -164.3}